Distorted molecules: computed forces (eV/Å, ±0.009) and positions (Å); atoms in the order of the SMILES, hydrogens last

**C/N=C(\CC#N)Cc1ccc(F)cc1**

Energy above the relaxed shape: 1.565 eV

Forces:
C1 1.613 1.710 -1.922
N2 -0.273 -2.127 2.679
C3 -0.347 1.588 -2.022
C4 -3.018 0.570 -0.573
C5 2.528 4.085 -1.402
N6 -1.998 -4.099 1.002
C7 0.328 -0.813 -0.426
C8 0.978 1.156 1.163
C9 1.196 7.507 2.548
C10 -0.969 -4.529 -1.076
C11 1.682 5.484 -0.078
F12 -0.153 -0.715 -0.386
C13 -1.150 -2.799 -1.970
C14 -1.161 -2.908 2.564
H15 -0.031 -2.386 1.154
H16 -0.310 1.272 0.651
H17 -0.851 -0.361 -0.532
H18 1.071 -0.569 -0.346
H19 0.960 0.548 1.123
H20 0.211 -0.142 -0.095
H21 0.063 0.434 -0.060
H22 -1.349 -5.308 -1.430
H23 0.246 0.415 -0.505
H24 0.342 1.121 0.723
H25 0.393 0.865 -0.783

Positions:
C1 1.929 0.820 -2.865
N2 0.565 0.687 -2.438
C3 0.337 -0.213 -1.491
C4 1.426 -1.162 -0.894
C5 0.795 -2.432 -0.511
N6 0.339 -3.435 -0.311
C7 -1.096 -0.266 -0.979
C8 -1.134 0.095 0.461
C9 -1.334 -0.896 1.424
C10 -1.349 -0.466 2.816
C11 -1.082 0.756 3.171
F12 -1.104 1.193 4.462
C13 -0.723 1.805 2.229
C14 -0.769 1.479 0.848
H15 1.992 1.820 -3.518
H16 2.253 -0.076 -3.497
H17 2.694 0.984 -2.054
H18 2.152 -1.239 -1.656
H19 1.752 -0.677 -0.021
H20 -1.517 -1.268 -1.077
H21 -1.708 0.361 -1.611
H22 -1.607 -1.802 1.232
H23 -1.629 -1.196 3.595
H24 -0.621 2.808 2.505
H25 -0.711 2.203 0.090

**C=C(CN)CO/C=C\C1CC1**

Energy above the relaxed shape: 0.687 eV

Forces:
C1 0.120 -4.459 -1.281
C2 2.355 1.309 0.239
C3 0.723 1.851 -1.547
N4 -1.177 -1.049 0.692
C5 0.286 0.622 2.172
O6 -0.480 0.260 -2.453
C7 -0.282 0.336 1.967
C8 -0.582 -1.979 -0.163
C9 -0.463 1.402 0.022
C10 -2.273 1.185 -0.739
C11 3.865 -2.013 -0.944
H12 -1.504 0.705 0.098
H13 -0.288 1.628 0.510
H14 0.280 -0.099 0.695
H15 -0.570 -0.794 0.738
H16 0.290 -0.103 0.618
H17 0.515 1.012 -1.072
H18 -0.121 -0.857 -0.253
H19 -0.125 0.439 -0.095
H20 0.010 -0.196 -0.024
H21 0.261 0.638 -0.845
H22 -0.052 -0.373 0.649
H23 0.666 0.972 -0.017
H24 0.062 -1.419 0.642
H25 -0.720 1.217 0.038
H26 -0.797 -0.239 0.356

Positions:
C1 1.653 1.442 2.367
C2 0.733 0.464 1.996
C3 1.094 -0.931 1.460
N4 2.520 -1.247 1.378
C5 -0.722 0.758 2.058
O6 -1.406 0.455 0.911
C7 -1.052 1.275 -0.172
C8 -0.988 0.854 -1.412
C9 -1.220 -0.567 -1.821
C10 -1.843 -0.853 -3.189
C11 -0.448 -1.091 -2.945
H12 2.753 1.170 2.357
H13 1.295 2.340 2.743
H14 0.670 -0.976 0.427
H15 0.602 -1.682 2.017
H16 2.924 -1.144 2.284
H17 3.009 -0.624 0.803
H18 -0.857 1.830 2.380
H19 -1.140 0.083 2.824
H20 -0.881 2.316 0.104
H21 -0.793 1.577 -2.153
H22 -1.509 -1.242 -1.058
H23 -2.550 -1.712 -3.258
H24 -2.090 0.080 -3.778
H25 -0.049 -2.147 -2.895
H26 0.329 -0.453 -3.412